Proton affinities, computed (gas phase, 298.15 K, ±2 kJ/mol)

CN(C)CC=NCN:

ion formed,atom,proton affinity (kJ/mol)
C[NH+](C)CC=NCN,N,978.9
CN(C)CC=[NH+]CN,N,972.9
CN(C)CC=NC[NH3+],N,927.8

CN(C)CC=NCO:

ion formed,atom,proton affinity (kJ/mol)
C[NH+](C)CC=NCO,N,986.1
CN(C)CC=[NH+]CO,N,961.4

CN(C)CC=NCS:

ion formed,atom,proton affinity (kJ/mol)
C[NH+](C)CC=NCS,N,979.5
CN(C)CC=[NH+]CS,N,957.1
CN(C)CC=NC[SH2+],S,809.8

CN(C)CC=NCS(C)(=O)=O:

ion formed,atom,proton affinity (kJ/mol)
C[NH+](C)CC=NCS(C)(=O)=O,N,972.4
CN(C)CC=[NH+]CS(C)(=O)=O,N,937.8

CN(C)CC=NCc1ccccc1:

ion formed,atom,proton affinity (kJ/mol)
C[NH+](C)CC=NCc1ccccc1,N,990.4
CN(C)CC=[NH+]Cc1ccccc1,N,986.8

CN(C)CN=CCBr:

ion formed,atom,proton affinity (kJ/mol)
C[NH+](C)CN=CCBr,N,955.3
CN(C)C[NH+]=CCBr,N,938.0

CN(C)CN=CCC#N:

ion formed,atom,proton affinity (kJ/mol)
C[NH+](C)CN=CCC#N,N,946.3
CN(C)C[NH+]=CCC#N,N,917.4
CN(C)CN=CCC#[NH+],N,804.9

CN(C)CN=CCC(C)(C)C:

ion formed,atom,proton affinity (kJ/mol)
C[NH+](C)CN=CCC(C)(C)C,N,975.4
CN(C)C[NH+]=CCC(C)(C)C,N,965.7

CN(C)CN=CCC(F)(F)F:

ion formed,atom,proton affinity (kJ/mol)
C[NH+](C)CN=CCC(F)(F)F,N,949.9
CN(C)C[NH+]=CCC(F)(F)F,N,909.0

CN(C)CN=CCC(N)=O:

ion formed,atom,proton affinity (kJ/mol)
C[NH+](C)CN=CCC(N)=O,N,996.4
CN(C)C[NH+]=CCC(N)=O,N,977.5

CN(C)CN=CCC1CC1:

ion formed,atom,proton affinity (kJ/mol)
CN(C)C[NH+]=CCC1CC1,N,973.4
C[NH+](C)CN=CCC1CC1,N,972.7

CN(C)CN=CCC=O:

ion formed,atom,proton affinity (kJ/mol)
C[NH+](C)CN=CCC=O,N,975.7
CN(C)C[NH+]=CCC=O,N,959.5